Computed enthalpies of homolysis (gas phase, 298.15 K, ±0.4 kcal/mol):

FC(F)c1cnc[nH]1:

bond: radicals formed, enthalpy of homolysis (kcal/mol)
C-H: F[C](F)c1cnc[nH]1 + hydrogen atom ([H]), 96.0
N-H: FC(F)C1=CN=C[N]1 + hydrogen atom ([H]), 100.6
C-F: fluorine atom ([F]) + F[CH]c1cnc[nH]1, 108.0
C-C: F[CH]F + [c]1cnc[nH]1, 113.7
C-H: FC(F)c1cn[c][nH]1 + hydrogen atom ([H]), 117.3
C-H: FC(F)c1[c]nc[nH]1 + hydrogen atom ([H]), 117.6

Fc1cnc[nH]1:

N-H: FC1=CN=C[N]1 + hydrogen atom ([H]), 87.4
C-H: Fc1cn[c][nH]1 + hydrogen atom ([H]), 116.4
C-H: Fc1[c]nc[nH]1 + hydrogen atom ([H]), 119.0
C-F: fluorine atom ([F]) + [c]1cnc[nH]1, 127.6